Distorted molecules: computed positions (nm) and forces (kJ/mol/nm, ±9); atoms in the order of the SMILES, hydrogens last

**C1C[C@@H]([C@@H]2CO2)O1**

Energy above the relaxed shape: 606.0 kJ/mol

atom x y z Fx Fy Fz
C1 -0.0600 0.1104 -0.1179 -10493 10065 -999
C2 -0.0818 0.1248 0.0369 -6290 -2962 -630
C3 0.0462 0.0539 0.0528 -13621 -10634 -13263
C4 0.0266 -0.0933 0.0815 1203 -2711 -857
C5 0.0838 -0.2046 -0.0155 2655 -964 5506
O6 -0.0465 -0.1824 -0.0194 -2129 2306 456
O7 0.0518 0.0763 -0.0950 15206 -5839 1508
H8 -0.1192 0.0771 -0.2030 -405 -1600 695
H9 -0.0647 0.2299 -0.1585 194 -1675 533
H10 -0.1825 0.0642 0.0538 2025 1171 907
H11 -0.0746 0.2119 0.0915 -732 2364 208
H12 0.1003 0.0925 0.1023 12972 8550 10592
H13 0.0115 -0.1192 0.1906 -87 64 -1534
H14 0.1196 -0.2977 0.0445 -801 1201 -1150
H15 0.1610 -0.1716 -0.0774 300 668 -1973

**CC(=O)NC[C@@H](C=O)NC(C)=O**

Energy above the relaxed shape: 154.1 kJ/mol

atom x y z Fx Fy Fz
C1 0.1392 0.0294 0.3118 3173 1351 -4463
C2 0.1058 -0.0374 0.1787 7463 2619 -2154
O3 0.1890 -0.0374 0.0781 -1854 250 2846
N4 -0.0040 -0.0935 0.1725 -7804 -2568 -819
C5 -0.0657 -0.1576 0.0463 3544 -2182 1091
C6 -0.1189 -0.0685 -0.0604 1556 921 48
C7 -0.2268 0.0173 -0.0017 103 1785 -2749
O8 -0.2819 -0.0047 0.1001 -934 -675 2267
N9 -0.0084 0.0169 -0.1146 -2070 207 -1555
C10 -0.0268 0.0708 -0.2423 955 -1140 2586
C11 0.0954 0.1444 -0.2945 -2295 -1835 -2803
O12 -0.1337 0.0538 -0.2953 -529 449 -1244
H13 0.0681 0.0283 0.3800 -3311 95 2836
H14 0.2249 -0.0175 0.3488 1260 -882 632
H15 0.1762 0.1318 0.2859 -638 -663 353
H16 -0.0691 -0.0737 0.2503 406 -469 -932
H17 -0.1370 -0.2326 0.0830 70 511 -188
H18 0.0268 -0.2163 0.0033 -1794 989 666
H19 -0.1596 -0.1283 -0.1427 -5 81 122
H20 -0.2552 0.1071 -0.0633 288 -471 252
H21 0.0821 0.0188 -0.0748 824 -390 945
H22 0.1775 0.1409 -0.2347 1979 -44 1926
H23 0.1234 0.0932 -0.3913 -394 816 822
H24 0.0609 0.2424 -0.3114 9 1245 -481

**C=C(C)CC#CC(N)=O**

Energy above the relaxed shape: 27.6 kJ/mol

atom x y z Fx Fy Fz
C1 0.0407 -0.0078 -0.2031 125 148 -89
C2 0.0907 0.0871 -0.1241 -510 -397 972
C3 0.1786 0.1971 -0.1638 682 -503 -4620
C4 0.0623 0.0943 0.0242 -239 -271 180
C5 -0.0246 -0.0110 0.0753 -33 -20 81
C6 -0.0969 -0.0995 0.1143 11 12 -14
C7 -0.1846 -0.2081 0.1560 22 30 -4
N8 -0.2148 -0.2069 0.2883 -26 -33 10
O9 -0.2263 -0.2916 0.0784 -15 -24 -13
H10 -0.0238 -0.0855 -0.1648 15 28 29
H11 0.0640 -0.0087 -0.3087 11 9 -13
H12 0.2768 0.1938 -0.1234 669 -5 761
H13 0.1364 0.2944 -0.1556 -407 754 513
H14 0.1977 0.1863 -0.2813 -329 251 2216
H15 0.0176 0.1914 0.0473 2 -4 -13
H16 0.1570 0.0915 0.0787 6 -2 -6
H17 -0.1778 -0.1366 0.3491 8 19 16
H18 -0.2747 -0.2789 0.3243 8 5 -8

**C/C(=C\c1cccs1)CC#N**

Energy above the relaxed shape: 132.9 kJ/mol

atom x y z Fx Fy Fz
C1 0.1064 -0.1257 -0.1046 1126 1457 1644
C2 0.1167 -0.0588 0.0328 -4569 714 -989
C3 0.0166 0.0194 0.0874 -105 -1176 -4907
C4 -0.1051 0.0684 0.0080 1318 -1270 2090
C5 -0.1246 0.0887 -0.1235 -4149 1769 1052
C6 -0.2639 0.1420 -0.1500 3537 -2530 3837
C7 -0.3385 0.1378 -0.0352 2432 -67 -2133
S8 -0.2509 0.0905 0.0971 596 -316 1438
C9 0.2265 -0.1008 0.1117 3209 1899 951
C10 0.2384 -0.0386 0.2437 -455 -1870 -3927
N11 0.2432 0.0091 0.3448 280 1926 4099
H12 0.0096 -0.1273 -0.1436 -1391 -289 -345
H13 0.1547 -0.2189 -0.1011 128 -1525 161
H14 0.1678 -0.0722 -0.1723 552 843 -866
H15 0.0303 0.0547 0.1812 103 1034 2723
H16 -0.0505 0.0851 -0.1916 2086 -120 -2179
H17 -0.2885 0.1683 -0.2426 -1402 1087 -3319
H18 -0.4338 0.1687 -0.0301 -3064 866 444
H19 0.2380 -0.2026 0.1252 -117 -2182 55
H20 0.3186 -0.0694 0.0582 -114 -249 171

**C=C[C@@H](OC)O/C=C\CCl**

Energy above the relaxed shape: 282.3 kJ/mol

atom x y z Fx Fy Fz
C1 0.0710 -0.0117 0.3197 -1388 -3661 -6274
C2 0.1227 0.0206 0.2013 1776 1317 -1665
C3 0.1002 -0.0584 0.0696 -1660 1821 -983
O4 -0.0076 -0.1423 0.0698 853 1105 6955
C5 -0.0260 -0.2208 -0.0327 -951 -5349 703
O6 0.0589 0.0263 -0.0391 -287 3110 -719
C7 -0.0593 0.1056 -0.0190 1839 -1415 165
C8 -0.1233 0.1627 -0.1204 2654 -1080 -299
C9 -0.0692 0.1567 -0.2582 4316 -1569 1900
Cl10 -0.1546 0.0455 -0.3508 -1490 -2069 -1725
H11 0.0944 0.0419 0.3926 1632 4148 6172
H12 0.0042 -0.0952 0.3291 -103 -199 51
H13 0.1996 0.1186 0.1863 -2186 -2821 458
H14 0.1903 -0.1001 0.0254 278 -395 438
H15 -0.1019 -0.3036 0.0059 1201 1690 -1406
H16 -0.0535 -0.1613 -0.1078 -1732 1357 -3574
H17 0.0642 -0.2719 -0.0591 726 -612 -386
H18 -0.0869 0.1123 0.0839 -367 5 348
H19 -0.2094 0.2155 -0.1068 -2018 1250 602
H20 -0.0781 0.2462 -0.3071 57 2249 -941
H21 0.0505 0.1209 -0.2589 -3149 1121 179

**C/C(=C/C#N)S(C)(=O)=O**

Energy above the relaxed shape: 76.0 kJ/mol

atom x y z Fx Fy Fz
C1 -0.1242 -0.1138 -0.1229 201 -3320 -302
C2 -0.0667 -0.0265 -0.0208 -1318 1091 -211
C3 -0.1317 0.0852 0.0174 -717 -1166 -1886
C4 -0.0802 0.1772 0.1044 1541 6020 5506
N5 -0.0511 0.2675 0.1826 -1186 -4322 -3820
S6 0.0799 -0.0756 0.0588 -724 -2255 1355
C7 0.1914 0.0485 0.0215 2351 -675 -2401
O8 0.0550 -0.0690 0.2000 148 93 -136
O9 0.1111 -0.2052 0.0018 436 1349 63
H10 -0.2211 -0.0840 -0.1626 226 442 43
H11 -0.0498 -0.1327 -0.2053 -819 149 702
H12 -0.1439 -0.2193 -0.0747 521 1764 -910
H13 -0.2260 0.1112 -0.0339 548 -126 413
H14 0.1999 0.0513 -0.0923 102 -23 1374
H15 0.1631 0.1443 0.0562 -482 725 582
H16 0.2898 0.0176 0.0653 -826 254 -372